Conformers (computed, isolated molecules, atoms numbered as in the SMILES, hydrogens last, machine-learned potential, ±0.004 eV):

O=C[C@H]1CC[C@H](B(O)O)CC1

conformer: shape, relative energy (eV)
1: O1-C2-C3-C4 -2°; C5-C6-B7-O8 5°; C6-B7-O8-H19 -1°; C6-B7-O9-H20 -179°; C2 on C3 equatorial; B7 on C6 equatorial, 0.000
2: O1-C2-C3-C4 -123°; C5-C6-B7-O8 13°; C6-B7-O8-H19 178°; C6-B7-O9-H20 -178°; C2 on C3 equatorial; B7 on C6 equatorial, 0.124
3: O1-C2-C3-C4 19°; C5-C6-B7-O8 -121°; C6-B7-O8-H19 -1°; C6-B7-O9-H20 -179°, 0.279

CC(C)(C)[C@@H]1CC[C@@H]2C[C@@H]([N+](=O)[O-])[C@H](CS(C)(=O)=O)O[C@@H]21

1: C1-C2-C5-C6 -64°; C9-C10-N11-O12 102°; C10-C14-C15-S16 -51°; C14-C15-S16-C17 -65°; C7 on C8 axial; N11 on C10 equatorial; C15 on C14 equatorial; C5 on C21 equatorial, 0.000
2: C1-C2-C5-C6 -77°; C9-C10-N11-O12 63°; C10-C14-C15-S16 168°; C14-C15-S16-C17 87°; C7 on C8 axial; N11 on C10 equatorial; C15 on C14 equatorial; C5 on C21 equatorial, 0.018
3: C1-C2-C5-C6 49°; C9-C10-N11-O12 172°; C10-C14-C15-S16 -60°; C14-C15-S16-C17 -72°, 0.027
4: C1-C2-C5-C6 -75°; C9-C10-N11-O12 -124°; C10-C14-C15-S16 179°; C14-C15-S16-C17 -152°; C7 on C8 axial; N11 on C10 equatorial; C15 on C14 equatorial; C5 on C21 equatorial, 0.030
5: C1-C2-C5-C6 166°; C9-C10-N11-O12 103°; C10-C14-C15-S16 -49°; C14-C15-S16-C17 -177°; C7 on C8 axial; N11 on C10 equatorial; C15 on C14 equatorial; C5 on C21 equatorial, 0.075

CC(C)(C)[C@@H]1CC[C@@H]2C[C@H]([N+](=O)[O-])[C@@H](CS(C)(=O)=O)O[C@H]21

1: C1-C2-C5-C6 -63°; C9-C10-N11-O12 -59°; C10-C14-C15-S16 -175°; C14-C15-S16-C17 -85°; C7 on C8 equatorial; N11 on C10 equatorial; C15 on C14 equatorial; C5 on C21 equatorial, 0.000
2: C1-C2-C5-C6 -54°; C9-C10-N11-O12 81°; C10-C14-C15-S16 67°; C14-C15-S16-C17 77°; C7 on C8 equatorial; N11 on C10 equatorial; C15 on C14 equatorial; C5 on C21 equatorial, 0.029
3: C1-C2-C5-C6 -58°; C9-C10-N11-O12 114°; C10-C14-C15-S16 -147°; C14-C15-S16-C17 80°; C7 on C8 equatorial; N11 on C10 equatorial; C15 on C14 equatorial; C5 on C21 equatorial, 0.070
4: C1-C2-C5-C6 -174°; C9-C10-N11-O12 129°; C10-C14-C15-S16 -176°; C14-C15-S16-C17 151°; C7 on C8 equatorial; N11 on C10 equatorial; C15 on C14 equatorial; C5 on C21 equatorial, 0.095

CC(C)(C)[C@@H]1CC[C@@H]2C[C@H]([N+](=O)[O-])[C@H](CS(C)(=O)=O)O[C@@H]21

1: C1-C2-C5-C6 -75°; C9-C10-N11-O12 -121°; C10-C14-C15-S16 155°; C14-C15-S16-C17 85°; C7 on C8 axial; N11 on C10 axial; C15 on C14 equatorial; C5 on C21 equatorial, 0.000
2: C1-C2-C5-C6 -72°; C9-C10-N11-O12 59°; C10-C14-C15-S16 64°; C14-C15-S16-C17 176°; C7 on C8 axial; N11 on C10 axial; C15 on C14 equatorial; C5 on C21 equatorial, 0.030
3: C1-C2-C5-C6 -76°; C9-C10-N11-O12 -120°; C10-C14-C15-S16 85°; C14-C15-S16-C17 75°; C7 on C8 axial; N11 on C10 axial; C15 on C14 equatorial; C5 on C21 equatorial, 0.088
4: C1-C2-C5-C6 -70°; C9-C10-N11-O12 142°; C10-C14-C15-S16 172°; C14-C15-S16-C17 -157°, 0.097
5: C1-C2-C5-C6 -178°; C9-C10-N11-O12 132°; C10-C14-C15-S16 153°; C14-C15-S16-C17 70°, 0.123

OCC#CC(F)F

1: H8-O1-C2-C3 -57°, 0.000
2: H8-O1-C2-C3 -180°, 0.053

CP(C)/C=N\C(=O)CCC#N

1: C1-P2-C4-N5 87°; C4-N5-C6-O7 -81°; N5-C6-C8-C9 178°; C6-C8-C9-C10 180°, 0.000
2: C1-P2-C4-N5 66°; C4-N5-C6-O7 -97°; N5-C6-C8-C9 -168°; C6-C8-C9-C10 66°, 0.014
3: C1-P2-C4-N5 158°; C4-N5-C6-O7 74°; N5-C6-C8-C9 87°; C6-C8-C9-C10 -71°, 0.030
4: C1-P2-C4-N5 172°; C4-N5-C6-O7 78°; N5-C6-C8-C9 -168°; C6-C8-C9-C10 73°, 0.046